Computed enthalpies of isomers (gas phase, 298.15 K)

**C11H12 (±0.5 kcal/mol)**

isomer                   ΔH relative to the lowest isomer listed (kcal/mol)
C1=C[C@@H](Cc2ccccc2)C1  0.0
CC1=C[C@@H]1c1ccc(C)cc1  14.7
CC1=C[C@@H]1Cc1ccccc1    19.0
C[C@@H]1C=C1Cc1ccccc1    20.2

**C11H10O4 (±0.7 kcal/mol)**

isomer                          ΔH relative to the lowest isomer listed (kcal/mol)
O=C(O)C/C=C/c1cccc(C(=O)O)c1    0.0
COc1ccc([C@@H]2CC(=O)OC2=O)cc1  14.7
CC(=O)Oc1cc2ccc(CO)cc2o1        25.3
COc1ccc(CC(=C=O)C(=O)O)cc1      31.8
COC(=O)C(=C=O)COc1ccccc1        42.4
CC#CCC(=O)OC(=O)Cc1ccco1        63.6

**C5H11N5O2Si (±0.2 kcal/mol)**

isomer                       ΔH relative to the lowest isomer listed (kcal/mol)
C[Si](C)(C)N/C(=N\O)c1nnon1  0.0
C[Si](C)(C)N/C(=N/O)c1nnon1  3.5

**C12H24N2O3S (±0.3 kcal/mol)**

isomer                                                   ΔH relative to the lowest isomer listed (kcal/mol)
CCO[C@@H]1O[C@@H](NO)[C@H]2[C@H](NC[C@@H]2C(C)(C)C)S1    0.0
CCO[C@@H]1O[C@@H](NO)[C@H]2[C@H](C(C)(C)C)CN[C@H]2S1     2.6
CCO[C@@H]1O[C@@H](NO)[C@@H]2[C@@H](NC[C@@H]2C(C)(C)C)S1  7.9
CCO[C@@H]1O[C@@H](NO)[C@@H]2[C@H](C(C)(C)C)CN[C@H]2S1    7.9